Calculated positions (Å), relaxed molecules. Atoms in the order of the SMILES, hydrogens last

# CC(C)c1ccc(-c2ccc([N+](=O)[O-])cc2)o1

atom x y z
C1 3.633 1.153 -2.467
C2 2.998 0.615 -1.192
C3 3.504 -0.792 -0.874
C4 1.513 0.630 -1.301
C5 0.644 0.923 -2.304
C6 -0.669 0.719 -1.780
C7 -0.509 0.314 -0.489
C8 -1.442 -0.046 0.562
C9 -2.814 -0.119 0.288
C10 -3.716 -0.466 1.278
C11 -3.236 -0.739 2.551
N12 -4.185 -1.110 3.602
O13 -3.738 -1.333 4.719
O14 -5.367 -1.179 3.299
C15 -1.884 -0.677 2.856
C16 -0.990 -0.330 1.856
O17 0.821 0.259 -0.187
H18 3.300 2.167 -2.683
H19 4.718 1.164 -2.368
H20 3.380 0.519 -3.317
H21 3.272 1.271 -0.361
H22 4.586 -0.784 -0.748
H23 3.053 -1.177 0.038
H24 3.260 -1.474 -1.690
H25 0.904 1.247 -3.297
H26 -1.602 0.862 -2.295
H27 -3.175 0.087 -0.709
H28 -4.775 -0.531 1.083
H29 -1.554 -0.898 3.858
H30 0.066 -0.277 2.072

Bonds of each atom but hydrogen, with their lengths:
C1: C2 1.523, H18 1.089, H19 1.090, H20 1.090
C2: C1 1.523, C3 1.529, C4 1.489, H21 1.094
C3: C2 1.529, H22 1.089, H23 1.088, H24 1.091
C4: C2 1.489, C5 1.359, O17 1.363
C5: C4 1.359, C6 1.428, H25 1.076
C6: C5 1.428, C7 1.362, H26 1.075
C7: C6 1.362, C8 1.451, O17 1.365
C8: C7 1.451, C9 1.401, C16 1.400
C9: C8 1.401, C10 1.384, H27 1.080
C10: C9 1.384, C11 1.388, H28 1.079
C11: C10 1.388, N12 1.464, C15 1.387
N12: C11 1.464, O13 1.224, O14 1.222
O13: N12 1.224
O14: N12 1.222
C15: C11 1.387, C16 1.386, H29 1.078
C16: C8 1.400, C15 1.386, H30 1.079
O17: C4 1.363, C7 1.365

Angles: C1–C2–C3 111°, C1–C2–C4 111°, C3–C2–C4 111°, C2–C4–C5 134°, C2–C4–O17 116°, C5–C4–O17 110°, C4–C5–C6 107°, C5–C6–C7 106°, C6–C7–C8 133°, C6–C7–O17 110°, C8–C7–O17 117°, C7–C8–C9 120°, C7–C8–C16 121°, C9–C8–C16 119°, C8–C9–C10 121°, C9–C10–C11 119°, C10–C11–N12 119°, C10–C11–C15 122°, N12–C11–C15 119°, C11–N12–O13 118°, C11–N12–O14 118°, O13–N12–O14 125°, C11–C15–C16 119°, C8–C16–C15 121°, C4–O17–C7 108°

# O=C(O)CC(=O)NC[SiH3]

atom x y z
O1 -2.418 0.161 -0.158
C2 -2.118 -0.581 -1.063
O3 -2.948 -0.823 -2.089
C4 -0.847 -1.369 -1.211
C5 0.379 -0.987 -0.392
O6 1.462 -1.448 -0.714
N7 0.187 -0.190 0.675
C8 1.302 0.231 1.508
Si9 1.895 1.961 1.054
H10 -3.751 -0.313 -1.921
H11 -1.087 -2.406 -0.963
H12 -0.553 -1.378 -2.258
H13 -0.735 0.194 0.811
H14 1.005 0.180 2.556
H15 2.110 -0.484 1.358
H16 3.027 2.350 1.918
H17 2.306 1.984 -0.360
H18 0.785 2.917 1.250

Bonds of each atom but hydrogen, with their lengths:
O1: C2 1.208
C2: O1 1.208, O3 1.342, C4 1.503
O3: C2 1.342, H10 0.966
C4: C2 1.503, C5 1.523, H11 1.093, H12 1.088
C5: C4 1.523, O6 1.220, N7 1.346
O6: C5 1.220
N7: C5 1.346, C8 1.454, H13 1.008
C8: N7 1.454, Si9 1.884, H14 1.090, H15 1.089
Si9: C8 1.884, H16 1.476, H17 1.473, H18 1.478

Angles: O1–C2–O3 122°, O1–C2–C4 127°, O3–C2–C4 111°, C2–C4–C5 120°, C4–C5–O6 119°, C4–C5–N7 117°, O6–C5–N7 124°, C5–N7–C8 121°, N7–C8–Si9 112°

# O/C(=C\c1ccccc1)Cc1ccco1

atom x y z
O1 -0.372 -0.837 -2.355
C2 -0.735 -0.247 -1.182
C3 0.044 -0.162 -0.095
C4 1.411 -0.694 0.005
C5 1.755 -1.964 -0.473
C6 3.063 -2.432 -0.382
C7 4.048 -1.645 0.202
C8 3.715 -0.389 0.701
C9 2.412 0.080 0.604
C10 -2.125 0.308 -1.300
C11 -2.586 1.092 -0.131
C12 -3.436 0.824 0.892
C13 -3.448 1.989 1.726
C14 -2.604 2.872 1.143
O15 -2.069 2.346 0.009
H16 0.550 -1.110 -2.293
H17 -0.341 0.398 0.746
H18 0.987 -2.610 -0.879
H19 3.306 -3.418 -0.752
H20 5.063 -2.009 0.277
H21 4.473 0.226 1.164
H22 2.159 1.059 0.986
H23 -2.815 -0.524 -1.461
H24 -2.164 0.922 -2.202
H25 -3.983 -0.091 1.034
H26 -4.011 2.146 2.629
H27 -2.293 3.871 1.389

Bonds of each atom but hydrogen, with their lengths:
O1: C2 1.362, H16 0.964
C2: O1 1.362, C3 1.340, C10 1.501
C3: C2 1.340, C4 1.470, H17 1.081
C4: C3 1.470, C5 1.400, C9 1.400
C5: C4 1.400, C6 1.392, H18 1.083
C6: C5 1.392, C7 1.389, H19 1.081
C7: C6 1.389, C8 1.392, H20 1.081
C8: C7 1.392, C9 1.388, H21 1.080
C9: C4 1.400, C8 1.388, H22 1.081
C10: C2 1.501, C11 1.481, H23 1.093, H24 1.092
C11: C10 1.481, C12 1.357, O15 1.364
C12: C11 1.357, C13 1.433, H25 1.075
C13: C12 1.433, C14 1.353, H26 1.076
C14: C13 1.353, O15 1.360, H27 1.075
O15: C11 1.364, C14 1.360

Angles: O1–C2–C3 125°, O1–C2–C10 110°, C3–C2–C10 125°, C2–C3–C4 125°, C3–C4–C5 122°, C3–C4–C9 120°, C5–C4–C9 118°, C4–C5–C6 121°, C5–C6–C7 120°, C6–C7–C8 119°, C7–C8–C9 120°, C4–C9–C8 121°, C2–C10–C11 115°, C10–C11–C12 133°, C10–C11–O15 117°, C12–C11–O15 110°, C11–C12–C13 106°, C12–C13–C14 106°, C13–C14–O15 111°, C11–O15–C14 107°

# Oc1cccc(CC2CCC2)c1

atom x y z
O1 1.686 -1.830 -3.378
C2 1.734 -1.448 -2.069
C3 2.470 -2.144 -1.116
C4 2.475 -1.693 0.199
C5 1.756 -0.561 0.561
C6 1.017 0.138 -0.395
C7 0.181 1.326 -0.007
C8 -1.261 0.934 0.261
C9 -2.239 2.001 0.800
C10 -2.881 0.902 1.675
C11 -1.582 0.081 1.509
C12 1.012 -0.315 -1.711
H13 2.230 -2.613 -3.492
H14 3.033 -3.024 -1.400
H15 3.048 -2.231 0.941
H16 1.770 -0.215 1.586
H17 0.212 2.076 -0.802
H18 0.593 1.790 0.892
H19 -1.685 0.457 -0.625
H20 -2.869 2.527 0.086
H21 -1.708 2.732 1.413
H22 -3.716 0.429 1.162
H23 -3.188 1.170 2.682
H24 -1.662 -0.997 1.389
H25 -0.876 0.298 2.312
H26 0.452 0.209 -2.475

Bonds of each atom but hydrogen, with their lengths:
O1: C2 1.364, H13 0.960
C2: O1 1.364, C3 1.391, C12 1.390
C3: C2 1.391, C4 1.390, H14 1.083
C4: C3 1.390, C5 1.389, H15 1.081
C5: C4 1.389, C6 1.396, H16 1.082
C6: C5 1.396, C7 1.504, C12 1.392
C7: C6 1.504, C8 1.518, H17 1.093, H18 1.092
C8: C7 1.518, C9 1.545, C11 1.545, H19 1.092
C9: C8 1.545, C10 1.545, H20 1.088, H21 1.092
C10: C9 1.545, C11 1.546, H22 1.088, H23 1.086
C11: C8 1.545, C10 1.546, H24 1.088, H25 1.091
C12: C2 1.390, C6 1.392, H26 1.083

Angles: O1–C2–C3 122°, O1–C2–C12 117°, C3–C2–C12 120°, C2–C3–C4 119°, C3–C4–C5 121°, C4–C5–C6 120°, C5–C6–C7 121°, C5–C6–C12 119°, C7–C6–C12 120°, C6–C7–C8 112°, C7–C8–C9 119°, C7–C8–C11 119°, C9–C8–C11 88°, C8–C9–C10 88°, C9–C10–C11 88°, C8–C11–C10 88°, C2–C12–C6 120°

# OC/N=C/c1ccc(Cl)cc1

atom x y z
O1 -2.393 -1.274 -3.150
C2 -2.623 -0.670 -1.903
N3 -1.449 -0.788 -1.066
C4 -0.976 0.287 -0.581
C5 0.208 0.313 0.285
C6 0.886 -0.862 0.623
C7 2.007 -0.815 1.434
C8 2.453 0.416 1.910
Cl9 3.854 0.476 2.921
C10 1.794 1.594 1.589
C11 0.670 1.533 0.774
H12 -2.028 -2.145 -2.978
H13 -2.889 0.369 -2.112
H14 -3.450 -1.154 -1.376
H15 -1.434 1.260 -0.794
H16 0.521 -1.804 0.240
H17 2.540 -1.715 1.700
H18 2.158 2.536 1.970
H19 0.149 2.445 0.514

Bonds of each atom but hydrogen, with their lengths:
O1: C2 1.405, H12 0.960
C2: O1 1.405, N3 1.447, H13 1.093, H14 1.094
N3: C2 1.447, C4 1.271
C4: N3 1.271, C5 1.467, H15 1.096
C5: C4 1.467, C6 1.398, C11 1.393
C6: C5 1.398, C7 1.384, H16 1.080
C7: C6 1.384, C8 1.393, H17 1.079
C8: C7 1.393, Cl9 1.729, C10 1.387
Cl9: C8 1.729
C10: C8 1.387, C11 1.390, H18 1.079
C11: C5 1.393, C10 1.390, H19 1.082

Angles: O1–C2–N3 110°, C2–N3–C4 117°, N3–C4–C5 123°, C4–C5–C6 121°, C4–C5–C11 119°, C6–C5–C11 119°, C5–C6–C7 120°, C6–C7–C8 119°, C7–C8–Cl9 119°, C7–C8–C10 121°, Cl9–C8–C10 119°, C8–C10–C11 119°, C5–C11–C10 121°

# Nc1ccc(CO/C=C/c2ccco2)cc1

atom x y z
N1 1.114 -2.871 -3.367
C2 0.211 -2.128 -2.601
C3 -0.278 -2.629 -1.392
C4 -1.131 -1.869 -0.605
C5 -1.509 -0.587 -0.995
C6 -2.463 0.229 -0.164
O7 -2.337 0.007 1.234
C8 -1.243 0.522 1.842
C9 -0.217 1.167 1.269
C10 0.889 1.693 2.034
C11 2.041 2.313 1.656
C12 2.759 2.607 2.859
C13 1.992 2.146 3.874
O14 0.846 1.586 3.394
C15 -1.010 -0.086 -2.193
C16 -0.165 -0.842 -2.993
H17 1.058 -3.864 -3.218
H18 1.101 -2.649 -4.348
H19 0.015 -3.619 -1.070
H20 -1.497 -2.269 0.329
H21 -2.338 1.294 -0.380
H22 -3.494 -0.045 -0.383
H23 -1.280 0.354 2.908
H24 -0.153 1.302 0.200
H25 2.339 2.525 0.644
H26 3.712 3.094 2.954
H27 2.104 2.137 4.942
H28 -1.283 0.915 -2.509
H29 0.218 -0.432 -3.919

Bonds of each atom but hydrogen, with their lengths:
N1: C2 1.398, H17 1.006, H18 1.006
C2: N1 1.398, C3 1.397, C16 1.396
C3: C2 1.397, C4 1.387, H19 1.081
C4: C3 1.387, C5 1.392, H20 1.080
C5: C4 1.392, C6 1.506, C15 1.391
C6: C5 1.506, O7 1.421, H21 1.094, H22 1.089
O7: C6 1.421, C8 1.353
C8: O7 1.353, C9 1.341, H23 1.080
C9: C8 1.341, C10 1.444, H24 1.079
C10: C9 1.444, C11 1.362, O14 1.365
C11: C10 1.362, C12 1.431, H25 1.076
C12: C11 1.431, C13 1.353, H26 1.074
C13: C12 1.353, O14 1.363, H27 1.074
O14: C10 1.365, C13 1.363
C15: C5 1.391, C16 1.388, H28 1.085
C16: C2 1.396, C15 1.388, H29 1.083

Angles: N1–C2–C3 121°, N1–C2–C16 121°, C3–C2–C16 119°, C2–C3–C4 121°, C3–C4–C5 121°, C4–C5–C6 121°, C4–C5–C15 118°, C6–C5–C15 120°, C5–C6–O7 114°, C6–O7–C8 117°, O7–C8–C9 128°, C8–C9–C10 122°, C9–C10–C11 132°, C9–C10–O14 118°, C11–C10–O14 110°, C10–C11–C12 107°, C11–C12–C13 106°, C12–C13–O14 111°, C10–O14–C13 107°, C5–C15–C16 121°, C2–C16–C15 120°

# C=C[C@H]1CC[C@@H]1OC(C)=O

atom x y z
C1 2.051 1.793 -1.938
C2 1.097 1.843 -1.009
C3 0.964 0.879 0.113
C4 0.828 1.408 1.569
C5 -0.155 0.248 1.853
C6 -0.383 0.183 0.341
O7 -0.491 -1.093 -0.286
C8 -1.688 -1.693 -0.143
C9 -1.709 -3.029 -0.822
O10 -2.607 -1.201 0.461
H11 2.101 2.520 -2.736
H12 2.805 1.018 -1.922
H13 0.351 2.631 -1.051
H14 1.747 0.120 0.071
H15 0.325 2.373 1.585
H16 1.737 1.465 2.160
H17 0.374 -0.641 2.192
H18 -1.020 0.430 2.483
H19 -1.223 0.807 0.037
H20 -0.988 -3.689 -0.343
H21 -2.703 -3.453 -0.751
H22 -1.414 -2.920 -1.864

Bonds of each atom but hydrogen, with their lengths:
C1: C2 1.333, H11 1.081, H12 1.081
C2: C1 1.333, C3 1.485, H13 1.086
C3: C2 1.485, C4 1.555, C6 1.533, H14 1.091
C4: C3 1.555, C5 1.547, H15 1.088, H16 1.086
C5: C4 1.547, C6 1.530, H17 1.089, H18 1.085
C6: C3 1.533, C5 1.530, O7 1.426, H19 1.090
O7: C6 1.426, C8 1.347
C8: O7 1.347, C9 1.499, O10 1.205
C9: C8 1.499, H20 1.089, H21 1.083, H22 1.088
O10: C8 1.205

Angles: C1–C2–C3 125°, C2–C3–C4 120°, C2–C3–C6 119°, C4–C3–C6 86°, C3–C4–C5 88°, C4–C5–C6 87°, C3–C6–C5 90°, C3–C6–O7 114°, C5–C6–O7 119°, C6–O7–C8 115°, O7–C8–C9 111°, O7–C8–O10 123°, C9–C8–O10 125°

# C[S@](=O)C[C@H](O)S

atom x y z
C1 0.421 1.874 -1.470
S2 1.192 0.516 -0.594
O3 1.248 -0.633 -1.546
C4 -0.193 0.176 0.522
C5 0.004 -1.187 1.177
O6 -0.126 -2.226 0.248
S7 -1.179 -1.440 2.520
H8 -0.492 1.512 -1.939
H9 1.126 2.211 -2.225
H10 0.213 2.679 -0.767
H11 -1.117 0.174 -0.058
H12 -0.208 0.973 1.265
H13 0.978 -1.214 1.681
H14 0.383 -1.968 -0.540
H15 -2.254 -1.449 1.723

Bonds of each atom but hydrogen, with their lengths:
C1: S2 1.791, H8 1.088, H9 1.087, H10 1.089
S2: C1 1.791, O3 1.493, C4 1.811
O3: S2 1.493
C4: S2 1.811, C5 1.525, H11 1.091, H12 1.090
C5: C4 1.525, O6 1.400, S7 1.808, H13 1.097
O6: C5 1.400, H14 0.973
S7: C5 1.808, H15 1.338

Angles: C1–S2–O3 107°, C1–S2–C4 97°, O3–S2–C4 106°, S2–C4–C5 109°, C4–C5–O6 111°, C4–C5–S7 111°, O6–C5–S7 109°